## Conformers (calculated, isolated molecules, atoms numbered as in the SMILES, hydrogens last, ±0.4 kJ/mol)

### CC(=O)[C@]1(C(C)(C)C)C[C@@H]2C[C@@H]2C1(OC(F)(F)F)OC(F)(F)F

conformer	shape	ΔE (kJ/mol)
1	C1-C2-C4-C5 -78°; C2-C4-C5-C6 -34°; C12-C13-O14-C15 -11°; C13-O14-C15-F16 -57°; C12-C13-O19-C20 61°	0.0
2	C1-C2-C4-C5 -76°; C2-C4-C5-C6 -33°; C12-C13-O14-C15 15°; C13-O14-C15-F16 171°; C12-C13-O19-C20 -74°	1.5
3	C1-C2-C4-C5 101°; C2-C4-C5-C6 -158°; C12-C13-O14-C15 5°; C13-O14-C15-F16 55°; C12-C13-O19-C20 -75°	5.4

### COc1c(C)nnn1[P@](C)CNC[C@H](Cn1cnnc1)C(=O)O

conformer	shape	ΔE (kJ/mol)
1	C1-O2-C3-C4 9°; N7-N8-P9-C10 64°; N8-P9-C11-N12 -88°; P9-C11-N12-C13 66°; C11-N12-C13-C14 -179°; hydrogen bond O23-H···N12 1.76 Å	0.0
2	C1-O2-C3-C4 -8°; N7-N8-P9-C10 -131°; N8-P9-C11-N12 -52°; P9-C11-N12-C13 -101°; C11-N12-C13-C14 135°; hydrogen bond O23-H···N7 2.17 Å	17.2
3	C1-O2-C3-C4 18°; N7-N8-P9-C10 48°; N8-P9-C11-N12 61°; P9-C11-N12-C13 -170°; C11-N12-C13-C14 175°; hydrogen bond N12-H···N7 2.09 Å	23.2
4	C1-O2-C3-C4 36°; N7-N8-P9-C10 41°; N8-P9-C11-N12 -70°; P9-C11-N12-C13 -174°; C11-N12-C13-C14 -60°	26.6
5	C1-O2-C3-C4 23°; N7-N8-P9-C10 57°; N8-P9-C11-N12 65°; P9-C11-N12-C13 -176°; C11-N12-C13-C14 -179°; hydrogen bond N12-H···N7 2.13 Å	35.3

### CNc1nc[nH]c1C#N

conformer	shape	ΔE (kJ/mol)
1	C1-N2-C3-N4 160°	0.0
2	C1-N2-C3-N4 -21°	1.6

15
CNc1nc[nH]c1C#N conformer 1, 0.0 kJ/mol
C -1.0363 -1.9393 -0.3276
N -0.9095 -0.6970 -1.0643
C -0.1008 0.2941 -0.5857
N 0.3530 1.2732 -1.4262
C 1.0556 2.0914 -0.6729
N 1.0902 1.7036 0.6134
C 0.3495 0.5275 0.7054
C 0.1601 -0.1395 1.9307
N 0.0136 -0.6713 2.9527
H -1.6392 -2.6271 -0.9127
H -0.0690 -2.4032 -0.1166
H -1.5453 -1.7659 0.6180
H -0.8430 -0.7793 -2.0646
H 1.5598 2.9749 -1.0231
H 1.5614 2.1580 1.3735

15
CNc1nc[nH]c1C#N conformer 2, 1.6 kJ/mol
C 0.7492 -1.5265 1.7587
N -0.0013 -0.3474 1.3620
C 0.0901 0.0743 0.0640
N 1.1372 -0.2841 -0.7353
C 0.9362 0.3392 -1.8801
N -0.1856 1.0796 -1.8734
C -0.7643 0.9251 -0.6201
C -1.9633 1.5378 -0.2191
N -2.9554 2.0238 0.1405
H 1.8085 -1.3482 1.6026
H 0.5743 -1.7020 2.8162
H 0.4658 -2.4164 1.1927
H -0.9241 -0.2699 1.7543
H 1.5798 0.2755 -2.7396
H -0.5471 1.6393 -2.6235

### CO[C@H]1CO[C@H]2SC[C@H](Sc3ccccc3)C[C@@H]21

conformer	shape	ΔE (kJ/mol)
1	C1-O2-C3-C4 71°; C8-C9-S10-C11 63°; C9-S10-C11-C12 -123°; O5 on C6 equatorial; S10 on C9 equatorial; C3 on C18 equatorial	0.0
2	C1-O2-C3-C4 70°; C8-C9-S10-C11 -65°; C9-S10-C11-C12 -90°; O5 on C6 equatorial; S10 on C9 equatorial; C3 on C18 equatorial	2.3
3	C1-O2-C3-C4 72°; C8-C9-S10-C11 175°; C9-S10-C11-C12 -69°; O5 on C6 equatorial; S10 on C9 equatorial; C3 on C18 equatorial	3.0
4	C1-O2-C3-C4 163°; C8-C9-S10-C11 62°; C9-S10-C11-C12 -115°; O5 on C6 equatorial; S10 on C9 equatorial; C3 on C18 equatorial	3.0

### CO[C@H]1CO[C@H]2SC[C@@H](Sc3ccccc3)C[C@H]21

conformer	shape	ΔE (kJ/mol)
1	C1-O2-C3-C4 170°; C8-C9-S10-C11 -61°; C9-S10-C11-C12 128°; O5 on C6 axial; S10 on C9 equatorial; C3 on C18 equatorial	0.0
2	C1-O2-C3-C4 171°; C8-C9-S10-C11 -175°; C9-S10-C11-C12 -112°; O5 on C6 axial; S10 on C9 equatorial; C3 on C18 equatorial	1.0
3	C1-O2-C3-C4 70°; C8-C9-S10-C11 -61°; C9-S10-C11-C12 -36°; O5 on C6 axial; S10 on C9 equatorial; C3 on C18 equatorial	3.8
4	C1-O2-C3-C4 166°; C8-C9-S10-C11 -65°; C9-S10-C11-C12 108°	21.0
5	C1-O2-C3-C4 -20°; C8-C9-S10-C11 -60°; C9-S10-C11-C12 143°; O5 on C6 axial; S10 on C9 equatorial; C3 on C18 equatorial	23.8